**Computed bond lengths and angles of CC(=O)CC(=O)/C=C/[Si](C)(C)C (isolated molecules, atoms numbered as in the SMILES, hydrogens last)**

bond     length (Å)
C1-C2    1.503
C2=O3    1.210
C2-C4    1.523
C4-C5    1.523
C5=O6    1.217
C5-C7    1.479
C7=C8    1.343
C8-Si9   1.872
Si9-C10  1.867
Si9-C11  1.865
Si9-C12  1.865
C1-H13   1.090
C1-H14   1.091
C1-H15   1.085
C4-H16   1.088
C4-H17   1.086
C7-H18   1.085
C8-H19   1.088
C10-H20  1.090
C10-H21  1.091
C10-H22  1.091
C11-H23  1.091
C11-H24  1.090
C11-H25  1.091
C12-H26  1.091
C12-H27  1.091
C12-H28  1.091

angle        value (degrees)
C1-C2-O3     122.9
C1-C2-C4     116.0
O3-C2-C4     121.2
C2-C4-C5     110.0
C4-C5-O6     120.2
C4-C5-C7     119.2
O6-C5-C7     120.5
C5-C7-C8     124.9
C7-C8-Si9    124.1
C8-Si9-C10   108.3
C8-Si9-C11   108.0
C8-Si9-C12   109.2
C10-Si9-C11  109.9
C10-Si9-C12  110.5